**Enthalpies of isomers of C7H13NO2, calculated (isolated molecules, 298.15 K, ±0.2 kcal/mol)**

isomer: ΔH relative to the lowest isomer listed (kcal/mol)
- C=C(CO/C=C/CN)OC: 0.0
- C=C(CO/C=C\CN)OC: 1.8